## Calculated conformers (gas phase, atoms numbered as in the SMILES, hydrogens last, ±0.4 kJ/mol)

### Cl[C@H](CC[C@@H]1CO1)C1CC1

conformer	shape	ΔE (kJ/mol)
1	Cl1-C2-C3-C4 171°; C2-C3-C4-C5 -69°; C3-C4-C5-C6 150°; Cl1-C2-C8-C9 -146°	0.0
2	Cl1-C2-C3-C4 58°; C2-C3-C4-C5 55°; C3-C4-C5-C6 132°; Cl1-C2-C8-C9 -80°	0.2
3	Cl1-C2-C3-C4 61°; C2-C3-C4-C5 61°; C3-C4-C5-C6 -99°; Cl1-C2-C8-C9 -149°	1.7
4	Cl1-C2-C3-C4 61°; C2-C3-C4-C5 174°; C3-C4-C5-C6 145°; Cl1-C2-C8-C9 -82°	2.7
5	Cl1-C2-C3-C4 58°; C2-C3-C4-C5 56°; C3-C4-C5-C6 132°; Cl1-C2-C8-C9 41°	4.9

### CC[C@H]1N[C@H]1COC

conformer	shape	ΔE (kJ/mol)
1	C1-C2-C3-N4 -156°; N4-C5-C6-O7 158°; C5-C6-O7-C8 180°	0.0
2	C1-C2-C3-N4 81°; N4-C5-C6-O7 154°; C5-C6-O7-C8 178°	1.0
3	C1-C2-C3-N4 81°; N4-C5-C6-O7 -95°; C5-C6-O7-C8 71°	3.1
4	C1-C2-C3-N4 80°; N4-C5-C6-O7 -93°; C5-C6-O7-C8 178°	3.1
5	C1-C2-C3-N4 -156°; N4-C5-C6-O7 -92°; C5-C6-O7-C8 72°	3.9

### C=C/C=C(/C=O)C(=O)c1ccc(C)cc1

conformer	shape	ΔE (kJ/mol)
1	C1-C2-C3-C4 -178°; C3-C4-C5-O6 177°; C3-C4-C7-O8 -56°; C4-C7-C9-C10 168°	0.0
2	C1-C2-C3-C4 179°; C3-C4-C5-O6 -12°; C3-C4-C7-O8 -129°; C4-C7-C9-C10 -164°	0.2
3	C1-C2-C3-C4 -179°; C3-C4-C5-O6 -4°; C3-C4-C7-O8 -44°; C4-C7-C9-C10 161°	3.4
4	C1-C2-C3-C4 -179°; C3-C4-C5-O6 -4°; C3-C4-C7-O8 -43°; C4-C7-C9-C10 -23°	3.5

### C=C/C=C(\C=O)C(=O)c1ccc(C)cc1

conformer	shape	ΔE (kJ/mol)
1	C1-C2-C3-C4 -179°; C3-C4-C5-O6 -11°; C3-C4-C7-O8 -141°; C4-C7-C9-C10 -156°	0.0
2	C1-C2-C3-C4 179°; C3-C4-C5-O6 11°; C3-C4-C7-O8 140°; C4-C7-C9-C10 -27°	0.1
3	C1-C2-C3-C4 -180°; C3-C4-C5-O6 16°; C3-C4-C7-O8 31°; C4-C7-C9-C10 27°	5.4
4	C1-C2-C3-C4 -180°; C3-C4-C5-O6 -172°; C3-C4-C7-O8 46°; C4-C7-C9-C10 -165°	9.4
5	C1-C2-C3-C4 179°; C3-C4-C5-O6 -170°; C3-C4-C7-O8 45°; C4-C7-C9-C10 -165°	9.5

### CS(=O)(=O)[C@]1(/N=C/[C@H]2CCCS2)[C@H](Cl)[C@H]1/N=C\c1ccccc1

conformer	shape	ΔE (kJ/mol)
1	C1-S2-C5-N6 70°; S2-C5-N6-C7 82°; N6-C7-C8-C9 121°; C13-C15-N16-C17 -171°; N16-C17-C18-C19 -36°	0.0
2	C1-S2-C5-N6 71°; S2-C5-N6-C7 81°; N6-C7-C8-C9 122°; C13-C15-N16-C17 -174°; N16-C17-C18-C19 -32°	0.5
3	C1-S2-C5-N6 67°; S2-C5-N6-C7 158°; N6-C7-C8-C9 5°; C13-C15-N16-C17 -173°; N16-C17-C18-C19 -39°	4.4
4	C1-S2-C5-N6 65°; S2-C5-N6-C7 165°; N6-C7-C8-C9 131°; C13-C15-N16-C17 -170°; N16-C17-C18-C19 -40°	5.3
5	C1-S2-C5-N6 71°; S2-C5-N6-C7 82°; N6-C7-C8-C9 125°; C13-C15-N16-C17 -54°; N16-C17-C18-C19 -32°	8.0

### CS(=O)(=O)[C@]1(/N=C/[C@H]2CCCS2)[C@@H](/N=C\c2ccccc2)[C@H]1Cl

conformer	shape	ΔE (kJ/mol)
1	C1-S2-C5-N6 -53°; S2-C5-N6-C7 -89°; N6-C7-C8-C9 124°; C5-C13-N14-C15 -125°; N14-C15-C16-C17 -147°	0.0
2	C1-S2-C5-N6 49°; S2-C5-N6-C7 -178°; N6-C7-C8-C9 127°; C5-C13-N14-C15 -82°; N14-C15-C16-C17 -57°	2.6
3	C1-S2-C5-N6 -62°; S2-C5-N6-C7 -76°; N6-C7-C8-C9 7°; C5-C13-N14-C15 -103°; N14-C15-C16-C17 129°	4.8
4	C1-S2-C5-N6 -58°; S2-C5-N6-C7 -83°; N6-C7-C8-C9 8°; C5-C13-N14-C15 -122°; N14-C15-C16-C17 36°	5.3
5	C1-S2-C5-N6 -64°; S2-C5-N6-C7 -76°; N6-C7-C8-C9 3°; C5-C13-N14-C15 -93°; N14-C15-C16-C17 -7°	8.1